Calculated bonds broken and formed (isolated molecules, 298.15 K, bond dissociation enthalpies in kcal/mol, from a machine-learned potential, ±0.4 kcal/mol)

CO[SiH2]N + C (methane) -> CO[SiH2]C + N (ammonia); broken Si-N in CO[SiH2]N 111.0, C-H in C (methane) 104.7; formed Si-C in CO[SiH2]C 92.4, N-H in N (ammonia) 107.2; ΔH 215.7 - 199.6 = 16.1 kcal/mol

ClC1=CCCC1 + O (water) -> OC1=CCCC1 + Cl (hydrogen chloride); broken C-Cl in ClC1=CCCC1 99.5, O-H in O (water) 118.6; formed C-O in OC1=CCCC1 113.6, Cl-H in Cl (hydrogen chloride) 103.0; ΔH 218.1 - 216.6 = 1.5 kcal/mol

CC(C)C1=CCC1 + O (water) -> CC(C)O (2-propanol) + C1=CCC1; broken C-C in CC(C)C1=CCC1 101.9, O-H in O (water) 118.6; formed C-O in CC(C)O (2-propanol) 95.4, C-H in C1=CCC1 111.5; ΔH 220.5 - 206.9 = 13.6 kcal/mol